Calculated bond lengths and angles of CNc1cc(O[C@@H](SCNC(C)=O)[C@H]2S[C@@H]2N)c(F)nn1 (isolated molecules, atoms numbered as in the SMILES, hydrogens last)

bond	length (Å)
C1-N2	1.449
N2-C3	1.370
C3:C4	1.417
C4:C5	1.363
C5-O6	1.353
O6-C7	1.420
C7-S8	1.815
S8-C9	1.822
C9-N10	1.434
N10-C11	1.363
C11-C12	1.504
C11=O13	1.224
C7-C14	1.516
C14-S15	1.817
S15-C16	1.899
C16-N17	1.398
C5:C18	1.415
C18-F19	1.332
C18:N20	1.289
N20:N21	1.350
N21:C3	1.325
C16-C14	1.464

angle	value (degrees)
C1-N2-C3	119.9
N2-C3-C4	118.5
N2-C3-N21	117.6
C4-C3-N21	123.8
C3-C4-C5	117.0
C4-C5-O6	127.2
C4-C5-C18	115.9
O6-C5-C18	116.9
C5-O6-C7	117.2
O6-C7-S8	110.7
O6-C7-C14	104.9
S8-C7-C14	113.8
C7-S8-C9	102.2
S8-C9-N10	114.3